## Acidities (computed, isolated molecules, 298.15 K, machine-learned potential, ±0.5 kcal/mol)

### CC(=O)c1nsc(S)n1

ion formed: atom; deprotonation enthalpy (kcal/mol)
CC(=O)c1nsc([S-])n1: S; 316.7
[CH2-]C(=O)c1nsc(S)n1: C; 357.4

### CC(=O)OC1CCC(S(C)=O)C1

[CH2-]C(=O)OC1CCC(S(C)=O)C1: C; 363.5
[CH2-]S(=O)C1CCC(OC(C)=O)C1: C; 371.7
CC(=O)OC1CC[C-](S(C)=O)C1: C; 375.2

### O=C(O)C(Cl)CO

O=C([O-])C(Cl)CO: O; 326.6
O=C(O)[C-](Cl)CO: C; 352.8

### COc1ccnc(OC(C)=O)n1

[CH2-]C(=O)Oc1nccc(OC)n1: C; 359.2

### CCc1cc(O)no1

CCc1cc([O-])no1: O; 346.3

### CC(C)(C)C1CCN(C2CC2)C(=O)C1

CC(C)(C)C1[CH-]C(=O)N(C2CC2)CC1: C; 371.8

### CC(=O)NCNS(=O)(=O)c1cccc(Cl)c1

CC(=O)NC[N-]S(=O)(=O)c1cccc(Cl)c1: N; 333.4
CC(=O)[N-]CNS(=O)(=O)c1cccc(Cl)c1: N; 340.2
[CH2-]C(=O)NCNS(=O)(=O)c1cccc(Cl)c1: C; 357.1

### O=C(OC1CCCNCC1)C1CCCNC1

O=C(OC1CCCNCC1)[C-]1CCCNC1: C; 367.2
O=C(OC1CCCNCC1)C1CCC[N-]C1: N; 383.3
O=C(OC1CCC[N-]CC1)C1CCCNC1: N; 385.0